Distorted molecules: computed positions (Å) and forces (meV/Å, ±9); atoms in the order of the SMILES, hydrogens last

C=C(COC)CO/C=C/CC(=O)O:

Energy above the relaxed shape: 1840 meV

{"atoms": ["C", "C", "C", "O", "C", "C", "O", "C", "C", "C", "C", "O", "O", "H", "H", "H", "H", "H", "H", "H", "H", "H", "H", "H", "H", "H", "H"],
 "positions": [[0.831, -0.375, 3.149], [0.269, 0.305, 2.221], [-0.387, 1.635, 2.499], [-1.752, 1.655, 2.043], [-2.548, 0.77, 2.876], [0.178, -0.134, 0.766], [0.904, 0.818, -0.001], [0.938, 0.715, -1.268], [0.417, -0.329, -2.063], [0.46, -0.432, -3.517], [1.153, -1.621, -3.955], [1.279, -2.713, -3.398], [1.407, -1.636, -5.362], [1.361, -1.346, 2.953], [0.79, -0.161, 4.152], [-0.34, 1.904, 3.634], [0.073, 2.358, 1.916], [-2.494, 1.007, 3.888], [-2.278, -0.288, 2.735], [-3.563, 0.869, 2.578], [-0.812, -0.193, 0.396], [0.726, -0.996, 0.55], [1.382, 1.49, -1.888], [-0.128, -1.186, -1.561], [1.07, 0.475, -4.01], [-0.418, -0.3, -3.97], [1.759, -2.481, -5.556]],
 "forces": [[2170.0, -4063.0, 93.0], [-1821.0, 1875.0, -2629.0], [-1470.0, -1018.0, 1988.0], [-139.0, -895.0, 1343.0], [609.0, -408.0, -2320.0], [1363.0, 1158.0, 737.0], [170.0, 2087.0, 2761.0], [-1480.0, -3223.0, -6007.0], [-400.0, 621.0, 3980.0], [5226.0, 3617.0, 467.0], [-111.0, -5232.0, -2940.0], [160.0, 2566.0, 24.0], [-647.0, 2496.0, 2059.0], [-607.0, 1003.0, -76.0], [-78.0, 984.0, 2075.0], [42.0, -445.0, -1877.0], [1013.0, 1546.0, -832.0], [437.0, 592.0, 1816.0], [165.0, 322.0, 35.0], [-752.0, 253.0, -435.0], [-1136.0, -39.0, -193.0], [323.0, -2072.0, 327.0], [339.0, 416.0, 848.0], [797.0, 1096.0, -566.0], [-1013.0, -1675.0, 1195.0], [-3644.0, -157.0, -1812.0], [485.0, -1409.0, -64.0]]}

CO[C@H]1CC[C@H]1[S@](C)=O:

Energy above the relaxed shape: 1201 meV

{"atoms": ["C", "O", "C", "C", "C", "C", "S", "C", "O", "H", "H", "H", "H", "H", "H", "H", "H", "H", "H", "H", "H"],
 "positions": [[2.288, -1.445, 0.885], [2.009, -0.034, 0.218], [0.82, 0.451, 0.79], [0.67, 1.902, 0.369], [-0.822, 1.62, 0.273], [-0.574, 0.091, 0.286], [-0.485, -0.591, -1.385], [-2.248, -0.627, -1.578], [-0.091, -2.106, -1.145], [1.493, -2.149, 0.617], [2.388, -1.33, 1.894], [3.145, -1.83, 0.405], [0.906, 0.388, 1.904], [1.096, 2.002, -0.677], [1.001, 2.663, 1.013], [-1.384, 1.971, 1.116], [-1.404, 2.012, -0.616], [-1.115, -0.573, 0.833], [-2.643, 0.304, -1.608], [-2.677, -1.243, -0.843], [-2.43, -1.062, -2.603]],
 "forces": [[-1599.0, 1566.0, -3866.0], [-63.0, -3617.0, 1665.0], [2418.0, 794.0, 1058.0], [-424.0, -893.0, -2349.0], [-1961.0, 593.0, -1349.0], [1967.0, 2030.0, -1882.0], [932.0, -3236.0, 1136.0], [1057.0, -2458.0, -2701.0], [-814.0, 3128.0, -680.0], [-207.0, 549.0, 115.0], [345.0, 531.0, 2552.0], [1189.0, 6.0, -345.0], [-436.0, -159.0, -645.0], [-292.0, 33.0, 1318.0], [458.0, 892.0, 702.0], [-204.0, -58.0, 646.0], [817.0, -385.0, 762.0], [-1745.0, -1696.0, 1568.0], [-1134.0, 2984.0, 203.0], [-487.0, -795.0, 976.0], [183.0, 197.0, 1116.0]]}